Computed bond lengths and angles of C#C[C@@H](C=O)CC=O (isolated molecules, atoms numbered as in the SMILES, hydrogens last)

bond	length (Å)
C1#C2	1.205
C2-C3	1.462
C3-C4	1.525
C4=O5	1.203
C3-C6	1.520
C6-C7	1.505
C7=O8	1.206

angle	value (degrees)
C1-C2-C3	177.4
C2-C3-C4	108.1
C2-C3-C6	112.9
C4-C3-C6	111.0
C3-C4-O5	123.3
C3-C6-C7	111.8
C6-C7-O8	123.7